Bond dissociation enthalpies of COC1CCCCC1c1ccccc1, calculated (gas phase, 298.15 K, from a machine-learned potential, ±2 kJ/mol)

bond: radicals formed | bond dissociation enthalpy (kJ/mol)
- C-O: methyl radical, [CH3] + [O]C1CCCCC1c1ccccc1 | 350
- C-O: methoxy radical, C[O] + [CH]1CCCCC1c1ccccc1 | 360
- C-H: COC1CCCC[C]1c1ccccc1 + hydrogen atom, [H] | 379
- C-H: CO[C]1CCCCC1c1ccccc1 + hydrogen atom, [H] | 399
- C-H: [CH2]OC1CCCCC1c1ccccc1 + hydrogen atom, [H] | 400
- C-H: COC1CCC[CH]C1c1ccccc1 + hydrogen atom, [H] | 412
- C-H: COC1C[CH]CCC1c1ccccc1 + hydrogen atom, [H] | 414
- C-H: COC1CC[CH]CC1c1ccccc1 + hydrogen atom, [H] | 415
- C-H: COC1[CH]CCCC1c1ccccc1 + hydrogen atom, [H] | 416
- C-C: COC1[CH]CCCC1 + phenyl radical, [c]1ccccc1 | 427
- C-H: COC1CCCCC1c1[c]cccc1 + hydrogen atom, [H] | 467
- C-H: COC1CCCCC1c1c[c]ccc1 + hydrogen atom, [H] | 470
- C-H: COC1CCCCC1c1cc[c]cc1 + hydrogen atom, [H] | 472